## Geometry (computed, isolated molecules, Å, at the energy minimum)

### O=C(O)c1ccc2ccccc2c1, C11H8O2

Rotational constants (GHz): 2.216, 0.489, 0.401

21
O=C(O)c1ccc2ccccc2c1
O 4.0737 -0.6076 0.7946
C 3.2436 -0.4420 -0.0639
O 3.5611 -0.4184 -1.3757
C 1.7976 -0.2474 0.1905
C 1.3623 -0.2295 1.5381
C 0.0371 -0.0562 1.8264
C -0.9174 0.1039 0.7890
C -2.2955 0.2818 1.0601
C -3.1952 0.4300 0.0359
C -2.7595 0.4079 -1.3079
C -1.4309 0.2400 -1.5991
C -0.4796 0.0843 -0.5603
C 0.8968 -0.0930 -0.8356
H 4.5149 -0.5592 -1.4150
H 2.0988 -0.3544 2.3179
H -0.3019 -0.0404 2.8537
H -2.6270 0.2981 2.0899
H -4.2452 0.5640 0.2540
H -3.4796 0.5236 -2.1051
H -1.0894 0.2221 -2.6258
H 1.2354 -0.1079 -1.8619

### O=C(O)c1cccc2ccc(S)cc12, C11H8O2S

Rotational constants (GHz): 0.940, 0.475, 0.316

22
O=C(O)c1cccc2ccc(S)cc12
O -2.2911 -1.6477 1.1446
C -1.4240 -1.1436 1.8176
O -1.3761 -1.3563 3.1524
C -0.3341 -0.2539 1.3424
C 0.4328 0.3965 2.2884
C 1.4645 1.2761 1.9199
C 1.7290 1.4895 0.5932
C 0.9782 0.8354 -0.4089
C 1.2723 1.0544 -1.7775
C 0.5611 0.4296 -2.7617
C -0.4884 -0.4526 -2.4119
S -1.3479 -1.2175 -3.7440
C -0.8005 -0.6870 -1.0934
C -0.0776 -0.0496 -0.0534
H -2.1317 -1.9248 3.3439
H 0.2271 0.2276 3.3335
H 2.0395 1.7770 2.6846
H 2.5200 2.1626 0.2894
H 2.0779 1.7296 -2.0326
H 0.7931 0.6025 -3.8038
H -2.2204 -1.8925 -2.9891
H -1.6038 -1.3553 -0.8338